Computed interaction energies (gas phase, molecules kept rigid in the shapes that they have in contact, zero with the same shapes far apart, ±0.004 eV)

C#CC1CCC1 and hydrogen fluoride, F, C···H:

distance (Å)  interaction energy (eV)
1.77          -0.113
1.97          -0.238
2.17          -0.265
2.37          -0.250
2.57          -0.219
2.87          -0.168
3.17          -0.125
3.67          -0.077
4.17          -0.047
5.17          -0.019
6.17          -0.008
8.17          -0.002

NC(=S)CCCl and chloromethane, CCl, H···Cl:

distance (Å)  interaction energy (eV)
2.04          -0.104
2.24          -0.216
2.44          -0.240
2.64          -0.227
2.84          -0.199
3.14          -0.155
3.44          -0.117
3.94          -0.073
4.44          -0.048
5.44          -0.023
6.44          -0.013
8.44          -0.005